**Calculated tautomers (isolated molecules, 298.15 K, machine-learned potential, ±1.9 kJ/mol)**

tautomer A	tautomer B	ΔH (A to B) (kJ/mol)	ΔG (A to B) (kJ/mol)
CCC(=O)C=CCC#N	CCC(O)=CC=CC#N	19.3	21.6
CCC(=O)C=CCC#N	CCC(=O)CC=CC#N	0.7	1.8
CCC(=O)C=CCC#N	CC=C(O)C=CCC#N	34.4	33.5
CCC(=O)C=CCC#N	CC=C(O)CC=CC#N	43.0	42.3
CC(=O)COC(=O)CC=[N+]=[N-]	CC(O)=COC(O)=CC=[N+]=[N-]	126.8	128.6
CC(=O)COC(=O)CC=[N+]=[N-]	C=C(O)COC(=O)CC=[N+]=[N-]	42.2	46.6
CC(=O)COC(=O)CC=[N+]=[N-]	CC(O)=COC(=O)CC=[N+]=[N-]	34.6	36.4
CC(=O)COC(=O)CC=[N+]=[N-]	C=C(O)COC(O)=CC=[N+]=[N-]	136.9	139.0